**Isomers, computed (isolated molecules, 298.15 K)**

**C5H10O2Si (±0.008 eV)**

| isomer | enthalpy above the lowest of these (eV) |
| --- | --- |
| COC(=O)/C=C(/C)[SiH3] | 0.000 |
| COC(=O)/C=C(\C)[SiH3] | 0.130 |

**C14H15F3N2O3 (±0.014 eV)**

| isomer | enthalpy above the lowest of these (eV) |
| --- | --- |
| C[C@@]1(/C=C/c2ccccc2)C[C@H](OC(F)(F)F)[C@@]1(N)[N+](=O)[O-] | 0.000 |
| C[C@@]1(/C=C/c2ccccc2)C[C@@H](OC(F)(F)F)[C@]1(N)[N+](=O)[O-] | 0.015 |
| C[C@@]1(/C=C/c2ccccc2)C[C@@H](OC(F)(F)F)[C@@]1(N)[N+](=O)[O-] | 0.181 |
| C[C@@]1(/C=C\c2ccccc2)C[C@@H](OC(F)(F)F)[C@@]1(N)[N+](=O)[O-] | 0.364 |

**C6H6O3 (±0.018 eV)**

| isomer | enthalpy above the lowest of these (eV) |
| --- | --- |
| CC(=O)c1ccc(O)o1 | 0.000 |
| C=C/C=C(/C=O)C(=O)O | 0.025 |
| CC(=O)c1cocc1O | 0.074 |
| C#CC(=O)CCC(=O)O | 0.729 |
| COc1ccc(C=O)o1 | 0.736 |
| O=CC#CCCC(=O)O | 0.882 |
| COC(=O)[C@@H]1C=C1C=O | 2.058 |

**C19H27NS (±0.013 eV)**

| isomer | enthalpy above the lowest of these (eV) |
| --- | --- |
| c1ccc2c(c1)CC[C@@H](N[C@]13CCCCS[C@H]1CCC3)C2 | 0.000 |
| c1ccc2c(c1)CC[C@@H](N[C@@]13CCCCS[C@H]1CCC3)C2 | 0.014 |
| c1ccc2c(c1)CC[C@@H](N[C@]13CCCCS[C@@H]1CCC3)C2 | 0.045 |
| c1ccc2c(c1)CC[C@@H](N[C@@]13CCCCS[C@@H]1CCC3)C2 | 0.091 |